## Dissociation curves of ammonia (N) and hydroxylamine (NO), N···N, calculated (isolated molecules, molecules kept rigid in the shapes that they have in contact, zero with the same shapes far apart, ±0.4 kJ/mol)

{"distance_angstrom": 2.69, "interaction_energy_kj_per_mol": -7}
{"distance_angstrom": 2.89, "interaction_energy_kj_per_mol": -19}
{"distance_angstrom": 3.09, "interaction_energy_kj_per_mol": -21}
{"distance_angstrom": 3.29, "interaction_energy_kj_per_mol": -20}
{"distance_angstrom": 3.49, "interaction_energy_kj_per_mol": -17}
{"distance_angstrom": 3.79, "interaction_energy_kj_per_mol": -13}
{"distance_angstrom": 4.09, "interaction_energy_kj_per_mol": -9}
{"distance_angstrom": 4.59, "interaction_energy_kj_per_mol": -5}
{"distance_angstrom": 5.09, "interaction_energy_kj_per_mol": -3}
{"distance_angstrom": 6.09, "interaction_energy_kj_per_mol": -1}
{"distance_angstrom": 7.09, "interaction_energy_kj_per_mol": -1}
{"distance_angstrom": 9.09, "interaction_energy_kj_per_mol": 0}